Effects of one substituent (computed, isolated molecules, 298.15 K, ±0.5 kcal/mol)

Bond dissociation enthalpy

substituent: molecule, product, bond dissociation enthalpy (kcal/mol)
dimethylamino: CC(=O)Nc1csc(N(C)C)n1, CC(=O)Nc1[c]sc(N(C)C)n1 + [H], 115.1
amino: CC(=O)Nc1csc(N)n1, CC(=O)Nc1[c]sc(N)n1 + [H], 116.7
methylthio: CSc1nc(NC(C)=O)cs1, CSc1nc(NC(C)=O)[c]s1 + [H], 119.0
nitro: CC(=O)Nc1csc([N+](=O)[O-])n1, CC(=O)Nc1[c]sc([N+](=O)[O-])n1 + [H], 119.3
formyl: CC(=O)Nc1csc(C=O)n1, CC(=O)Nc1[c]sc(C=O)n1 + [H], 119.3
methylsulfonyl: CC(=O)Nc1csc(S(C)(=O)=O)n1, CC(=O)Nc1[c]sc(S(C)(=O)=O)n1 + [H], 119.4
ethynyl: C#Cc1nc(NC(C)=O)cs1, C#Cc1nc(NC(C)=O)[c]s1 + [H], 119.4
bromo: CC(=O)Nc1csc(Br)n1, CC(=O)Nc1[c]sc(Br)n1 + [H], 119.4
acetyl: CC(=O)Nc1csc(C(C)=O)n1, CC(=O)Nc1[c]sc(C(C)=O)n1 + [H], 119.4
aminomethyl: CC(=O)Nc1csc(CN)n1, CC(=O)Nc1[c]sc(CN)n1 + [H], 119.4
chloro: CC(=O)Nc1csc(Cl)n1, CC(=O)Nc1[c]sc(Cl)n1 + [H], 119.5
acetoxy: CC(=O)Nc1csc(OC(C)=O)n1, CC(=O)Nc1[c]sc(OC(C)=O)n1 + [H], 119.5
methoxycarbonyl: COC(=O)c1nc(NC(C)=O)cs1, COC(=O)c1nc(NC(C)=O)[c]s1 + [H], 119.5
cyano: CC(=O)Nc1csc(C#N)n1, CC(=O)Nc1[c]sc(C#N)n1 + [H], 119.5
vinyl: C=Cc1nc(NC(C)=O)cs1, C=Cc1nc(NC(C)=O)[c]s1 + [H], 119.6
benzyl: CC(=O)Nc1csc(Cc2ccccc2)n1, CC(=O)Nc1[c]sc(Cc2ccccc2)n1 + [H], 119.6
tert-butyl: CC(=O)Nc1csc(C(C)(C)C)n1, CC(=O)Nc1[c]sc(C(C)(C)C)n1 + [H], 119.6
carboxy: CC(=O)Nc1csc(C(=O)O)n1, CC(=O)Nc1[c]sc(C(=O)O)n1 + [H], 119.7
carbamoyl: CC(=O)Nc1csc(C(N)=O)n1, CC(=O)Nc1[c]sc(C(N)=O)n1 + [H], 119.7
methyl: CC(=O)Nc1csc(C)n1, CC(=O)Nc1[c]sc(C)n1 + [H], 119.7
phenyl: CC(=O)Nc1csc(-c2ccccc2)n1, CC(=O)Nc1[c]sc(-c2ccccc2)n1 + [H], 119.7
ethyl: CCc1nc(NC(C)=O)cs1, CCc1nc(NC(C)=O)[c]s1 + [H], 119.7
trifluoromethyl: CC(=O)Nc1csc(C(F)(F)F)n1, CC(=O)Nc1[c]sc(C(F)(F)F)n1 + [H], 119.8
acetamido: CC(=O)Nc1csc(NC(C)=O)n1, CC(=O)Nc1[c]sc(NC(C)=O)n1 + [H], 119.8
fluoro: CC(=O)Nc1csc(F)n1, CC(=O)Nc1[c]sc(F)n1 + [H], 119.8
isopropyl: CC(=O)Nc1csc(C(C)C)n1, CC(=O)Nc1[c]sc(C(C)C)n1 + [H], 119.8
cyclopropyl: CC(=O)Nc1csc(C2CC2)n1, CC(=O)Nc1[c]sc(C2CC2)n1 + [H], 119.8
hydroxymethyl: CC(=O)Nc1csc(CO)n1, CC(=O)Nc1[c]sc(CO)n1 + [H], 119.8
mercapto: CC(=O)Nc1csc(S)n1, CC(=O)Nc1[c]sc(S)n1 + [H], 119.9
methoxy: COc1nc(NC(C)=O)cs1, COc1nc(NC(C)=O)[c]s1 + [H], 119.9
H: CC(=O)Nc1cscn1, CC(=O)Nc1[c]scn1 + [H], 119.9
hydroxy: CC(=O)Nc1csc(O)n1, CC(=O)Nc1[c]sc(O)n1 + [H], 120.0

Deprotonation enthalpy

substituent: molecule, product, deprotonation enthalpy (kcal/mol)
formyl: CS(=O)(=O)c1ccc(C=O)[nH]1, CS(=O)(=O)c1ccc(C=O)[n-]1, 326.1
fluoro: CS(=O)(=O)c1ccc(F)[nH]1, CS(=O)(=O)c1ccc(F)[n-]1, 327.9
acetyl: CC(=O)c1ccc(S(C)(=O)=O)[nH]1, CC(=O)c1ccc(S(C)(=O)=O)[n-]1, 328.2
methoxycarbonyl: COC(=O)c1ccc(S(C)(=O)=O)[nH]1, COC(=O)c1ccc(S(C)(=O)=O)[n-]1, 330.9
dihydroxyboryl: CS(=O)(=O)c1ccc(B(O)O)[nH]1, CS(=O)(=O)c1ccc(B(O)O)[n-]1, 331.4
ethynyl: C#Cc1ccc(S(C)(=O)=O)[nH]1, C#Cc1ccc(S(C)(=O)=O)[n-]1, 331.6
methoxy: COc1ccc(S(C)(=O)=O)[nH]1, COc1ccc(S(C)(=O)=O)[n-]1, 334.2
isopropyl: CC(C)c1ccc(S(C)(=O)=O)[nH]1, CC(C)c1ccc(S(C)(=O)=O)[n-]1, 337.6
H: CS(=O)(=O)c1ccc[nH]1, CS(=O)(=O)c1ccc[n-]1, 338.2